Computed heats of reaction (isolated molecules, 298.15 K, ±3 kJ/mol)

reaction	type	ΔH (kJ/mol)
ON=Cc1ccno1 + C (methane) -> C=NO + Cc1ccno1	exchange of groups with methane	20.3
ON=Cc1ccno1 + O[N+](=O)[O-] (nitric acid) -> O=[N+]([O-])c1cc(C=NO)on1 + O (water)	nitration of the aromatic ring with nitric acid	-87.8